Geometry, computed (isolated molecules, Å, at the energy minimum):

44
C14H21N5O4
H -0.8271 -4.1311 2.5025
H -2.3682 2.6891 -0.4486
H 3.5709 -0.1561 2.6129
C -1.0474 -2.3226 -0.2026
H 0.7012 1.1319 2.2209
H -1.9380 -2.1869 -0.8113
O -1.5569 0.5102 0.2120
C -0.7786 2.1117 -1.9440
H -2.3110 -1.7602 1.4515
C 1.9554 -0.3265 1.1824
C -1.5721 -3.6922 1.8481
C -1.7702 2.9057 -1.3117
C -1.3810 -2.3076 1.3121
O 0.0755 4.7809 -4.8064
C 2.9355 -0.3051 0.0087
O -1.5286 5.9510 -3.7324
H -1.3102 6.5797 -4.4301
H -4.1701 -4.5114 0.6829
H 3.7904 0.3312 0.2401
H 2.2929 1.7191 1.7485
C 0.0013 -1.2189 -0.4003
C 0.8392 -1.3487 0.8939
H 1.3543 -2.3103 0.7680
N -0.9737 3.9140 -2.9637
H 0.4134 0.4919 -2.2499
O -3.4795 -3.8486 0.7477
C 1.4536 1.0967 1.4348
H -0.5985 -3.2779 -0.4786
H 3.3095 -1.3075 -0.2084
C -0.6958 0.1129 -0.5497
H 2.4715 0.0901 -0.8958
H 3.0663 -1.8211 2.3092
H 2.0715 -0.7605 3.3140
N -1.8705 4.0387 -1.9796
H -0.5740 -0.5932 2.3582
H 0.6141 -1.4119 -1.2818
C 2.7078 -0.7970 2.4301
C -0.2179 -1.5518 1.9880
H 1.0311 1.5529 0.5410
C -0.7330 4.9017 -3.9373
H 0.1891 -2.1055 2.8339
N -0.2867 2.7604 -2.9800
N -0.2991 0.8517 -1.6384
N -2.5563 -4.4685 1.6092
SMILES: CC(C)(C)[C@H]1C[C@H](/C=N\O)C[C@H]1C(=O)Nc1cnn(C(=O)O)n1